## Computed deprotonation enthalpies of NCC1CC(Cc2ccccc2)CO1 (isolated molecules, 298.15 K, from a machine-learned potential, ±2 kJ/mol)

| ion formed | atom | deprotonation enthalpy (kJ/mol) |
| --- | --- | --- |
| [NH-]CC1CC(Cc2ccccc2)CO1 | N | 1642 |